Acidities (computed, isolated molecules, 298.15 K, from a machine-learned potential, ±2 kJ/mol):

O=[N+]([O-])c1nc2ccc(CO)cc2[nH]1:

ion formed: atom | deprotonation enthalpy (kJ/mol)
O=[N+]([O-])c1nc2ccc(CO)cc2[n-]1: N | 1346
O=[N+]([O-])c1nc2ccc(C[O-])cc2[nH]1: O | 1495

CC(C)C(O)=CC(=O)CCN:

CC(C)C([O-])=CC(=O)CCN: O | 1428
CC(C)C(O)=CC(=O)[CH-]CN: C | 1476

CNc1ccc(N(C)C)cc1:

C[N-]c1ccc(N(C)C)cc1: N | 1531

N#CC1CCCO1:

N#C[C-]1CCCO1: C | 1572

O=C(NC(F)C1CC1)c1ccccc1:

O=C([N-]C(F)C1CC1)c1ccccc1: N | 1441

CC#CC=C(O)CCN:

CC#CC=C([O-])CCN: O | 1455

O=C1NC(Br)C1[N+](=O)[O-]:

O=C1[N-]C(Br)C1[N+](=O)[O-]: N | 1363
O=C1NC(Br)[C-]1[N+](=O)[O-]: C | 1370